Bond strengths, calculated (gas phase, 298.15 K, some bonds left out, ±0.5 kcal/mol)

O=C(O)C1CCC([SiH3])C1

| bond | radicals formed | bond dissociation enthalpy (kcal/mol) |
| --- | --- | --- |
| C-Si | O=C(O)C1C[CH]CC1 + [SiH3] | 81.4 |
| C-H | O=C(O)[C]1CCC([SiH3])C1 + [H] (hydrogen atom) | 88.7 |
| C-C | O=[C]O + [SiH3]C1C[CH]CC1 | 89.6 |
| Si-H | O=C(O)C1CCC([SiH2])C1 + [H] (hydrogen atom) | 92.5 |
| C-H | O=C(O)C1CC[C]([SiH3])C1 + [H] (hydrogen atom) | 92.5 |
| C-H | O=C(O)C1[CH]C([SiH3])CC1 + [H] (hydrogen atom) | 95.7 |
| C-H | O=C(O)C1C[CH]C([SiH3])C1 + [H] (hydrogen atom) | 95.9 |
| C-H | O=C(O)C1[CH]CC([SiH3])C1 + [H] (hydrogen atom) | 96.8 |
| C-O | O=[C]C1CCC([SiH3])C1 + [OH] (hydroxyl radical) | 109.1 |
| O-H | [O]C(=O)C1CCC([SiH3])C1 + [H] (hydrogen atom) | 109.2 |

O=C(O)C1CCCC1 (carboxycyclopentane)

| bond | radicals formed | bond dissociation enthalpy (kcal/mol) |
| --- | --- | --- |
| C-H | O=C(O)[C]1CCCC1 + [H] (hydrogen atom) | 88.3 |
| C-C | O=[C]O + [CH]1CCCC1 | 89.5 |
| C-H | O=C(O)C1C[CH]CC1 + [H] (hydrogen atom) | 96.8 |
| C-H | O=C(O)C1[CH]CCC1 + [H] (hydrogen atom) | 97.0 |
| O-H | [O]C(=O)C1CCCC1 + [H] (hydrogen atom) | 109.0 |
| C-O | O=[C]C1CCCC1 + [OH] (hydroxyl radical) | 109.1 |

O=C(O)CC1CCC(B(O)O)C1

| bond | radicals formed | bond dissociation enthalpy (kcal/mol) |
| --- | --- | --- |
| C-C | [CH2]C(=O)O + OB(O)C1C[CH]CC1 | 84.5 |
| C-H | O=C(O)CC1CC[C](B(O)O)C1 + [H] (hydrogen atom) | 89.2 |
| C-C | O=[C]O + [CH2]C1CCC(B(O)O)C1 | 94.9 |
| C-H | O=C(O)[CH]C1CCC(B(O)O)C1 + [H] (hydrogen atom) | 95.7 |
| C-H | O=C(O)CC1[CH]C(B(O)O)CC1 + [H] (hydrogen atom) | 96.4 |
| C-H | O=C(O)CC1C[CH]C(B(O)O)C1 + [H] (hydrogen atom) | 96.8 |
| C-H | O=C(O)CC1[CH]CC(B(O)O)C1 + [H] (hydrogen atom) | 98.5 |
| C-B | O=C(O)CC1C[CH]CC1 + O[B]O | 99.1 |
| O-H | [O]C(=O)CC1CCC(B(O)O)C1 + [H] (hydrogen atom) | 109.8 |
| C-O | O=[C]CC1CCC(B(O)O)C1 + [OH] (hydroxyl radical) | 111.2 |
| O-H | [O]B(O)C1CCC(CC(=O)O)C1 + [H] (hydrogen atom) | 115.0 |
| B-O | O=C(O)CC1CCC([B]O)C1 + [OH] (hydroxyl radical) | 150.1 |

O=C(O)CC1CCC(c2cccs2)C1

| bond | radicals formed | bond dissociation enthalpy (kcal/mol) |
| --- | --- | --- |
| C-H | O=C(O)CC1CC[C](c2cccs2)C1 + [H] (hydrogen atom) | 80.2 |
| C-C | [CH2]C(=O)O + [CH]1CCC(c2cccs2)C1 | 82.9 |
| C-C | O=[C]O + [CH2]C1CCC(c2cccs2)C1 | 93.2 |
| C-H | O=C(O)[CH]C1CCC(c2cccs2)C1 + [H] (hydrogen atom) | 93.9 |
| C-H | O=C(O)C[C]1CCC(c2cccs2)C1 + [H] (hydrogen atom) | 94.9 |
| C-H | O=C(O)CC1C[CH]C(c2cccs2)C1 + [H] (hydrogen atom) | 96.3 |
| C-H | O=C(O)CC1[CH]CC(c2cccs2)C1 + [H] (hydrogen atom) | 96.7 |
| C-H | O=C(O)CC1[CH]C(c2cccs2)CC1 + [H] (hydrogen atom) | 96.9 |
| C-C | O=C(O)CC1C[CH]CC1 + [c]1cccs1 | 104.8 |
| C-O | O=[C]CC1CCC(c2cccs2)C1 + [OH] (hydroxyl radical) | 109.4 |
| O-H | [O]C(=O)CC1CCC(c2cccs2)C1 + [H] (hydrogen atom) | 109.7 |
| C-H | O=C(O)CC1CCC(c2c[c]cs2)C1 + [H] (hydrogen atom) | 115.2 |
| C-H | O=C(O)CC1CCC(c2[c]ccs2)C1 + [H] (hydrogen atom) | 115.3 |
| C-H | O=C(O)CC1CCC(c2cc[c]s2)C1 + [H] (hydrogen atom) | 117.4 |